Calculated bond lengths and angles (isolated molecules, atoms numbered as in the SMILES, hydrogens last):

O=S(=O)(CCO[C@]1(CCO)C[C@@H]1OC(F)(F)F)c1cccnc1:

bond: length (Å)
- O1=S2: 1.433
- S2=O3: 1.432
- S2-C4: 1.784
- C4-C5: 1.510
- C5-O6: 1.427
- O6-C7: 1.403
- C7-C8: 1.509
- C8-C9: 1.522
- C9-O10: 1.417
- C7-C11: 1.500
- C11-C12: 1.505
- C12-O13: 1.410
- O13-C14: 1.347
- C14-F15: 1.333
- C14-F16: 1.337
- C14-F17: 1.318
- S2-C18: 1.761
- C18:C19: 1.388
- C19:C20: 1.387
- C20:C21: 1.391
- C21:N22: 1.337
- N22:C23: 1.333
- C12-C7: 1.500
- C23:C18: 1.391

angle: value (degrees)
- O1-S2-O3: 121.3
- O1-S2-C4: 105.9
- O1-S2-C18: 107.5
- O3-S2-C4: 107.7
- O3-S2-C18: 108.2
- C4-S2-C18: 105.1
- S2-C4-C5: 115.4
- C4-C5-O6: 108.1
- C5-O6-C7: 113.9
- O6-C7-C8: 115.8
- O6-C7-C11: 113.6
- O6-C7-C12: 117.3
- C8-C7-C11: 119.1
- C8-C7-C12: 119.3

O=S(=O)(CCO[C@H]1CCN[C@H](CCO)C1)[C@@H]1C[C@H]2CC[C@H]2CCS1:

bond: length (Å)
- O1=S2: 1.435
- S2=O3: 1.437
- S2-C4: 1.784
- C4-C5: 1.510
- C5-O6: 1.412
- O6-C7: 1.431
- C7-C8: 1.533
- C8-C9: 1.533
- C9-N10: 1.466
- N10-C11: 1.485
- C11-C12: 1.531
- C12-C13: 1.521
- C13-O14: 1.415
- C11-C15: 1.532
- S2-C16: 1.792
- C16-C17: 1.551
- C17-C18: 1.519
- C18-C19: 1.548
- C19-C20: 1.545
- C20-C21: 1.545
- C21-C22: 1.514
- C22-C23: 1.524
- C23-S24: 1.819
- C15-C7: 1.516
- S24-C16: 1.813
- C21-C18: 1.558

angle: value (degrees)
- O1-S2-O3: 119.7
- O1-S2-C4: 107.3
- O1-S2-C16: 108.0
- O3-S2-C4: 107.8
- O3-S2-C16: 107.2
- C4-S2-C16: 106.1
- S2-C4-C5: 114.0
- C4-C5-O6: 108.8
- C5-O6-C7: 112.9
- O6-C7-C8: 110.7
- O6-C7-C15: 106.6
- C8-C7-C15: 110.1
- C7-C8-C9: 111.0
- C8-C9-N10: 113.6